**Vibrations, calculated (gas phase, harmonic)**

C[C@H]1CC[C@H]2C[C@@](CC(=O)O)(C(C)(C)C[Si](C)(C)C)C[C@@H]21, C18H34O2Si

Vibrational wavenumbers, cm⁻¹: 36, 40, 50, 66, 69, 79, 106, 110, 126, 147, 154, 161, 164, 183, 186, 203, 210, 219, 226, 235, 249, 256, 261, 285, 295, 308, 334, 351, 381, 406, 413, 434, 450, 468, 503, 514, 558, 569, 612, 617, 632, 634, 678, 679, 690, 701, 708, 717, 779, 780, 787, 811, 815, 845, 861, 866, 877, 884, 890, 907, 919, 932, 942, 952, 974, 990, 1002, 1010, 1025, 1048, 1055, 1090, 1092, 1108, 1123, 1140, 1152, 1164, 1181, 1183, 1194, 1228, 1247, 1255, 1261, 1267, 1277, 1281, 1287, 1288, 1291, 1296, 1297, 1305, 1312, 1315, 1332, 1340, 1365, 1370, 1387, 1407, 1409, 1415, 1423, 1425, 1450, 1459, 1461, 1462, 1471, 1472, 1478, 1485, 1490, 1491, 1495, 1502, 1506, 1511, 1512, 1515, 1517, 1525, 1801, 2972, 2993, 3006, 3021, 3023, 3024, 3024, 3026, 3036, 3038, 3040, 3044, 3049, 3056, 3060, 3080, 3086, 3096, 3101, 3102, 3104, 3104, 3106, 3106, 3106, 3108, 3111, 3113, 3117, 3122, 3124, 3125, 3144, 3761
Zero-point energy: 1289.9 kJ/mol
Entropy at 298.15 K (vibrations below 60 cm^-1 counted as 60): 692.6 J/(mol K)
Rotational constants (GHz): 0.410, 0.171, 0.147

C[Si](C)(C)[C@]12CCO[C@H]1CC[C@H](N)C[C@@H](Oc1ccccc1)N2, C18H30N2O2Si

Vibrational wavenumbers, cm⁻¹: 24, 37, 59, 66, 70, 102, 124, 139, 140, 152, 158, 159, 179, 190, 199, 206, 218, 223, 237, 244, 254, 258, 285, 291, 316, 327, 342, 385, 400, 419, 433, 450, 482, 513, 532, 561, 598, 610, 625, 641, 682, 691, 695, 702, 704, 712, 736, 763, 767, 770, 788, 834, 846, 851, 853, 860, 866, 867, 881, 900, 911, 944, 966, 978, 986, 996, 998, 1007, 1020, 1039, 1047, 1050, 1076, 1082, 1099, 1105, 1120, 1141, 1148, 1170, 1179, 1194, 1197, 1222, 1242, 1250, 1257, 1268, 1269, 1282, 1285, 1289, 1294, 1305, 1316, 1328, 1333, 1343, 1359, 1363, 1375, 1393, 1400, 1407, 1421, 1429, 1458, 1462, 1464, 1471, 1474, 1479, 1482, 1484, 1491, 1494, 1506, 1511, 1532, 1538, 1635, 1650, 1657, 3000, 3018, 3023, 3025, 3028, 3030, 3032, 3035, 3039, 3046, 3059, 3066, 3079, 3083, 3094, 3098, 3100, 3102, 3107, 3121, 3124, 3129, 3183, 3189, 3201, 3210, 3215, 3485, 3538, 3572
Zero-point energy: 1208.9 kJ/mol
Entropy at 298.15 K (vibrations below 60 cm^-1 counted as 60): 677.5 J/(mol K)
Rotational constants (GHz): 0.323, 0.201, 0.145

C[Si](C)(C)[C@]12CCO[C@H]1CC[C@@H](N)C[C@@H](Oc1ccccc1)N2, C18H30N2O2Si

Vibrational wavenumbers, cm⁻¹: 31, 34, 52, 57, 76, 91, 115, 126, 144, 151, 158, 173, 174, 185, 189, 208, 216, 225, 232, 245, 251, 262, 279, 295, 299, 330, 370, 416, 417, 424, 449, 454, 508, 514, 539, 592, 606, 620, 624, 640, 650, 671, 681, 696, 699, 706, 734, 765, 770, 774, 810, 821, 839, 846, 858, 861, 867, 897, 900, 905, 906, 925, 946, 965, 979, 982, 997, 1000, 1016, 1019, 1025, 1045, 1065, 1081, 1100, 1100, 1131, 1149, 1167, 1170, 1177, 1188, 1203, 1213, 1236, 1245, 1258, 1272, 1282, 1289, 1292, 1300, 1300, 1320, 1332, 1338, 1354, 1359, 1371, 1383, 1390, 1399, 1402, 1411, 1423, 1437, 1453, 1458, 1460, 1468, 1470, 1474, 1478, 1484, 1488, 1498, 1513, 1525, 1531, 1569, 1632, 1649, 1659, 2940, 2995, 3017, 3019, 3023, 3025, 3028, 3038, 3042, 3056, 3067, 3074, 3087, 3103, 3105, 3106, 3107, 3110, 3112, 3117, 3120, 3151, 3180, 3186, 3198, 3202, 3211, 3474, 3557, 3560
Zero-point energy: 1209.9 kJ/mol
Entropy at 298.15 K (vibrations below 60 cm^-1 counted as 60): 677.9 J/(mol K)
Rotational constants (GHz): 0.313, 0.215, 0.162

C#CC/C=C(\c1ccc(C(F)(F)F)cc1)C1CC1, C15H13F3

Vibrational wavenumbers, cm⁻¹: 8, 32, 37, 48, 56, 79, 120, 132, 172, 206, 239, 273, 281, 325, 341, 383, 403, 414, 430, 468, 501, 544, 584, 601, 623, 634, 647, 650, 660, 722, 763, 788, 801, 828, 853, 862, 870, 889, 930, 953, 961, 980, 999, 1033, 1040, 1054, 1080, 1087, 1097, 1125, 1131, 1148, 1176, 1202, 1204, 1208, 1215, 1233, 1272, 1318, 1329, 1344, 1358, 1374, 1420, 1437, 1472, 1480, 1515, 1558, 1618, 1666, 1705, 2172, 3048, 3098, 3144, 3145, 3153, 3170, 3187, 3188, 3207, 3214, 3233, 3246, 3463
Zero-point energy: 626.0 kJ/mol
Entropy at 298.15 K (vibrations below 60 cm^-1 counted as 60): 553.4 J/(mol K)
Rotational constants (GHz): 0.653, 0.220, 0.183